Computed conformers (gas phase, atoms numbered as in the SMILES, hydrogens last, machine-learned potential, ±0.4 kJ/mol)

CO[C@@H]1CCC[C@@H](C(F)(F)F)C1:

| conformer | shape | energy above the lowest (kJ/mol) |
| --- | --- | --- |
| 1 | C1-O2-C3-C4 -169°; C6-C7-C8-F9 -178°; O2 on C3 axial; C8 on C7 equatorial | 0.00 |
| 2 | C1-O2-C3-C4 -70°; C6-C7-C8-F9 -59°; O2 on C3 axial; C8 on C7 equatorial | 0.26 |
| 3 | C1-O2-C3-C4 -77°; C6-C7-C8-F9 -57°; O2 on C3 equatorial; C8 on C7 axial | 10.99 |
| 4 | C1-O2-C3-C4 -162°; C6-C7-C8-F9 -57°; O2 on C3 equatorial; C8 on C7 axial | 11.09 |
| 5 | C1-O2-C3-C4 54°; C6-C7-C8-F9 -176°; O2 on C3 equatorial; C8 on C7 axial | 21.81 |

CC(C)(C)O/N=C(\B(O)O)c1nnc(NO)[nH]1:

| conformer | shape | energy above the lowest (kJ/mol) |
| --- | --- | --- |
| 1 | C1-C2-O5-N6 61°; C2-O5-N6-C7 -180°; N6-C7-B8-O9 0°; C7-B8-O9-H27 0°; C7-B8-O10-H28 0°; hydrogen bond O9-H···O5 1.90 Å; hydrogen bond O10-H···N12 1.90 Å | 0.00 |
| 2 | C1-C2-O5-N6 179°; C2-O5-N6-C7 180°; N6-C7-B8-O9 -1°; C7-B8-O9-H27 -180°; C7-B8-O10-H28 0°; hydrogen bond O10-H···N12 1.85 Å | 10.84 |
| 3 | C1-C2-O5-N6 -180°; C2-O5-N6-C7 -179°; N6-C7-B8-O9 -4°; C7-B8-O9-H27 1°; C7-B8-O10-H28 180°; hydrogen bond O9-H···O5 1.82 Å; hydrogen bond N17-H···O10 2.04 Å | 25.77 |
| 4 | C1-C2-O5-N6 -61°; C2-O5-N6-C7 -178°; N6-C7-B8-O9 176°; C7-B8-O9-H27 -180°; C7-B8-O10-H28 1°; hydrogen bond O10-H···O5 1.82 Å; hydrogen bond N17-H···O9 2.01 Å | 44.38 |

N#CC[C@@H]1CC[C@H](c2ccc(C#N)cc2)C1=O:

| conformer | shape | energy above the lowest (kJ/mol) |
| --- | --- | --- |
| 1 | C2-C3-C4-C5 54°; C6-C7-C8-C9 -60° | 0.00 |
| 2 | C2-C3-C4-C5 53°; C6-C7-C8-C9 93° | 2.57 |
| 3 | C2-C3-C4-C5 -64°; C6-C7-C8-C9 -8° | 2.75 |
| 4 | C2-C3-C4-C5 52°; C6-C7-C8-C9 171° | 2.87 |

NC(=O)/C=C/C=C\c1ccc(F)c(Br)c1:

| conformer | shape | energy above the lowest (kJ/mol) |
| --- | --- | --- |
| 1 | H16-N1-C2-O3 8°; N1-C2-C4-C5 177°; C4-C5-C6-C7 -174°; C6-C7-C8-C9 37° | 0.00 |
| 2 | H16-N1-C2-O3 -10°; N1-C2-C4-C5 19°; C4-C5-C6-C7 -174°; C6-C7-C8-C9 41° | 5.76 |
| 3 | H16-N1-C2-O3 169°; N1-C2-C4-C5 176°; C4-C5-C6-C7 38°; C6-C7-C8-C9 -139° | 15.01 |

NC(=O)/C=C\C=C/c1ccc(F)c(Br)c1:

| conformer | shape | energy above the lowest (kJ/mol) |
| --- | --- | --- |
| 1 | H16-N1-C2-O3 6°; N1-C2-C4-C5 176°; C4-C5-C6-C7 171°; C6-C7-C8-C9 142° | 0.00 |
| 2 | H16-N1-C2-O3 6°; N1-C2-C4-C5 174°; C4-C5-C6-C7 173°; C6-C7-C8-C9 -42° | 0.60 |
| 3 | H16-N1-C2-O3 -161°; N1-C2-C4-C5 34°; C4-C5-C6-C7 -167°; C6-C7-C8-C9 -146° | 7.29 |
| 4 | H16-N1-C2-O3 10°; N1-C2-C4-C5 -47°; C4-C5-C6-C7 -176°; C6-C7-C8-C9 44° | 11.28 |

c1ncc(OCc2nnn[nH]2)nn1:

| conformer | shape | energy above the lowest (kJ/mol) |
| --- | --- | --- |
| 1 | C3-C4-O5-C6 173°; C4-O5-C6-C7 79°; O5-C6-C7-N8 106°; hydrogen bond N11-H···N12 2.26 Å | 0.00 |
| 2 | C3-C4-O5-C6 180°; C4-O5-C6-C7 178°; O5-C6-C7-N8 172° | 14.19 |